# Electron affinities of radicals (computed, isolated molecules, 298.15 K, ±0.02 eV)

| radical | anion | electron affinity (eV) |
| --- | --- | --- |
| COC(C)=N[CH]C(N)=O | COC(C)=N[CH-]C(N)=O | 1.400 |
| COC(C)=NCC([NH])=O | COC(C)=NCC([NH-])=O | 3.008 |